Cube of single atoms of O and P, P8O10, calculated:

Start (Å):
O (0.04, 0.01, 0.07); O (3.46, 0.09, -0.13); P (3.78, 1.51, -0.01); P (3.71, 3.22, -0.00); P (2.32, 3.76, 0.06); P (0.53, 3.73, -0.07); P (0.00, 2.59, 0.06); O (-0.00, -0.01, 2.63); O (2.50, 0.02, 3.58); O (3.66, 0.60, 3.70); O (3.67, 2.34, 3.67); O (3.25, 3.67, 3.67); O (1.46, 3.74, 3.73); P (-0.03, 3.31, 3.87); O (-0.01, 1.72, 3.70); P (3.69, -0.04, 1.85); O (3.65, 3.72, 1.88); P (0.02, 3.62, 1.79)

Relaxed: P8O6 and 2 O2 (oxygen)
Energy released: 1485 kcal/mol, ±2%